## Reaction thermochemistry, computed (isolated molecules, 298.15 K, ±0.7 kcal/mol)

reaction: type, reaction enthalpy (kcal/mol)
- NCC(=O)OCC(Br)CBr -> C=CCOC(=O)CN + BrBr (bromine): reverse of the addition of bromine to the C=C bond, 28.9
- CC(=O)c1cccc(C(=O)O)c1 + N (ammonia) -> CC(=O)c1cccc(C(N)=O)c1 + O (water): reverse of the hydrolysis of the C(=O)-N bond, -0.2
- CCN(C)C + NCC(O)CC=O -> CN(C)CC(=O)CC(O)CN + C (methane): reverse of the exchange of groups with methane, -9.3
- O=CC1CCCC(F)N1 + [H][H] (hydrogen) -> OCC1CCCC(F)N1: reverse of the loss of hydrogen from the alcohol, -18.8
- CC(=O)O (acetic acid) + COC(=O)CSCN -> COC(=O)CSCNC(C)=O + O (water): reverse of the hydrolysis of the C(=O)-N bond, -4.6
- CC(Br)N(O)c1cccnn1 -> C=CN(O)c1cccnn1 + Br (hydrogen bromide): reverse of the addition of hydrogen bromide to the C=C bond, 20.3
- O=C1CC(c2ccc(Cl)cc2)CCN1S + Cl (hydrogen chloride) -> O=C1CC(c2ccccc2)CCN1S + ClCl (chlorine): reverse of the chlorination of the aromatic ring, 28.9
- CC (ethane) + O=CNC=C[N+](=O)[O-] -> CC(=O)NC=C[N+](=O)[O-] + C (methane): reverse of the exchange of groups with methane, -10.1